Computed bond strengths of O=[N+]([O-])c1ccc(-c2cnc[nH]2)cc1 (gas phase, 298.15 K, ±2 kJ/mol)

bond: radicals formed | bond dissociation enthalpy (kJ/mol)
- C-N: O=[N+][O-] + [c]1ccc(-c2cnc[nH]2)cc1 | 309
- N-H: O=[N+]([O-])c1ccc(C2=CN=C[N]2)cc1 + hydrogen atom, [H] | 380
- C-H: O=[N+]([O-])c1c[c]c(-c2cnc[nH]2)cc1 + hydrogen atom, [H] | 469
- C-H: O=[N+]([O-])c1[c]cc(-c2cnc[nH]2)cc1 + hydrogen atom, [H] | 484
- C-H: O=[N+]([O-])c1ccc(-c2[c]nc[nH]2)cc1 + hydrogen atom, [H] | 489
- C-H: O=[N+]([O-])c1ccc(-c2cn[c][nH]2)cc1 + hydrogen atom, [H] | 490
- C-C: O=[N+]([O-])c1cc[c]cc1 + [c]1cnc[nH]1 | 531